Reaction thermochemistry (computed, isolated molecules, 298.15 K, machine-learned potential, ±0.7 kcal/mol)

reaction	type	ΔH (kcal/mol)	Gibbs energy of reaction (kcal/mol)	log10 K
CC(=O)OCC#CC[N+](=O)[O-] + chlorine (ClCl) -> CC(=O)OC(Cl)C#CC[N+](=O)[O-] + hydrogen chloride (Cl)	chlorination of a saturated carbon	-26.0	-25.3	18.5